Geometry and vibrations, computed (isolated molecules, Å, at the energy minimum):

C=C(C)C(=O)Cc1ccc(C)cc1, C12H14O:

Vibrational wavenumbers, cm⁻¹: 23, 29, 39, 59, 89, 145, 175, 240, 278, 312, 340, 368, 397, 414, 449, 469, 511, 578, 642, 651, 695, 725, 751, 808, 828, 856, 872, 941, 949, 957, 968, 990, 1010, 1023, 1041, 1065, 1071, 1112, 1134, 1204, 1214, 1221, 1245, 1297, 1326, 1348, 1374, 1418, 1418, 1446, 1449, 1480, 1485, 1497, 1499, 1502, 1555, 1623, 1665, 1684, 1724, 3039, 3050, 3063, 3106, 3117, 3118, 3128, 3139, 3155, 3162, 3170, 3180, 3186, 3247
Zero-point energy: 142.3 kcal/mol
Entropy at 298.15 K (vibrations below 60 cm^-1 counted as 60): 480.1 J/(mol K)
Rotational constants (GHz): 1.681, 0.418, 0.404

27
C=C(C)C(=O)Cc1ccc(C)cc1
C -2.2104 -0.7453 -1.4897
C -1.6937 -1.8985 -1.0499
C -2.5342 -3.0335 -0.5531
C -0.2203 -2.1214 -1.0073
O 0.2178 -3.1600 -0.5477
C 0.7316 -1.0488 -1.5040
C 0.8975 0.0614 -0.4923
C 0.7918 1.3975 -0.8684
C 0.9639 2.4161 0.0625
C 1.2440 2.1280 1.3963
C 1.4648 3.2280 2.3956
C 1.3417 0.7880 1.7706
C 1.1739 -0.2321 0.8428
H -1.5899 0.0726 -1.8236
H -3.2805 -0.5901 -1.5058
H -2.3297 -3.9395 -1.1215
H -2.2939 -3.2589 0.4849
H -3.5913 -2.7913 -0.6319
H 0.3875 -0.6361 -2.4515
H 1.6852 -1.5472 -1.6743
H 0.5763 1.6468 -1.9002
H 0.8783 3.4481 -0.2534
H 1.1797 2.9115 3.3972
H 0.8867 4.1139 2.1391
H 2.5162 3.5169 2.4266
H 1.5512 0.5390 2.8030
H 1.2561 -1.2651 1.1562

C=C(C)C(=O)Cc1ccc(N)cc1, C11H13NO:

Vibrational wavenumbers, cm⁻¹: 28, 38, 60, 87, 150, 171, 242, 271, 287, 323, 342, 390, 405, 416, 451, 482, 516, 578, 629, 644, 652, 698, 730, 762, 827, 833, 841, 872, 941, 947, 950, 963, 978, 1021, 1035, 1071, 1090, 1115, 1145, 1200, 1214, 1226, 1300, 1306, 1338, 1358, 1375, 1417, 1448, 1472, 1480, 1486, 1499, 1558, 1633, 1657, 1675, 1684, 1723, 3050, 3062, 3116, 3118, 3139, 3155, 3162, 3170, 3181, 3186, 3248, 3567, 3669
Zero-point energy: 135.6 kcal/mol
Entropy at 298.15 K (vibrations below 60 cm^-1 counted as 60): 467.9 J/(mol K)
Rotational constants (GHz): 1.673, 0.421, 0.404

26
C=C(C)C(=O)Cc1ccc(N)cc1
C 0.4190 -2.5588 0.5463
C -0.2113 -2.4971 -0.6321
C -1.2836 -3.4616 -1.0341
C 0.1101 -1.4371 -1.6305
O -0.5178 -1.3842 -2.6723
C 1.1888 -0.4098 -1.3405
C 0.6899 0.6675 -0.4063
C -0.4893 1.3592 -0.6845
C -0.9528 2.3544 0.1630
C -0.2445 2.6916 1.3186
N -0.7423 3.6515 2.2037
C 0.9354 2.0045 1.6016
C 1.3898 1.0076 0.7475
H 1.1746 -1.8428 0.8319
H 0.1720 -3.3278 1.2654
H -2.2165 -2.9348 -1.2284
H -1.0153 -3.9700 -1.9589
H -1.4458 -4.2006 -0.2531
H 2.0708 -0.8864 -0.9149
H 1.4636 0.0186 -2.3036
H -1.0517 1.1148 -1.5767
H -1.8730 2.8751 -0.0689
H -0.0387 4.0895 2.7742
H -1.3390 4.3377 1.7727
H 1.4965 2.2486 2.4945
H 2.3112 0.4905 0.9856

C=C(C)C(=O)Cc1ccco1, C9H10O2:

Vibrational wavenumbers, cm⁻¹: 27, 47, 66, 101, 174, 230, 278, 317, 354, 398, 455, 555, 609, 618, 647, 698, 732, 745, 817, 842, 881, 899, 926, 952, 958, 966, 1019, 1031, 1072, 1092, 1110, 1172, 1201, 1246, 1284, 1323, 1370, 1418, 1429, 1453, 1478, 1480, 1501, 1543, 1635, 1683, 1730, 3050, 3078, 3118, 3135, 3140, 3156, 3250, 3258, 3269, 3294
Zero-point energy: 106.2 kcal/mol
Entropy at 298.15 K (vibrations below 60 cm^-1 counted as 60): 427.5 J/(mol K)
Rotational constants (GHz): 2.115, 0.726, 0.651

21
C=C(C)C(=O)Cc1ccco1
C -1.8961 -0.6657 -0.2289
C -1.0904 -0.5558 -1.2921
C -1.1010 -1.5296 -2.4294
C -0.1162 0.5643 -1.4156
O 0.5714 0.6658 -2.4126
C 0.0426 1.5695 -0.2819
C 0.7386 0.9599 0.8860
C 1.9775 0.4305 1.0491
C 2.0400 -0.0427 2.3995
C 0.8350 0.2348 2.9502
O 0.0250 0.8469 2.0425
H -1.8704 0.0338 0.5931
H -2.5999 -1.4836 -0.1568
H -0.1154 -1.9747 -2.5584
H -1.8287 -2.3174 -2.2501
H -1.3399 -1.0262 -3.3650
H -0.9248 1.9498 0.0416
H 0.6236 2.3960 -0.6847
H 2.7469 0.3851 0.2985
H 2.8689 -0.5208 2.8896
H 0.4134 0.0800 3.9254

C=C(C)CC(=O)C(=O)OC, C7H10O3:

Vibrational wavenumbers, cm⁻¹: 27, 48, 68, 118, 149, 164, 192, 199, 306, 350, 388, 416, 434, 520, 574, 612, 721, 796, 843, 878, 929, 942, 993, 998, 1048, 1075, 1124, 1185, 1205, 1229, 1288, 1317, 1359, 1420, 1452, 1474, 1480, 1490, 1498, 1503, 1505, 1701, 1778, 1784, 3030, 3067, 3076, 3091, 3132, 3146, 3147, 3150, 3188, 3239
Zero-point energy: 101.3 kcal/mol
Entropy at 298.15 K (vibrations below 60 cm^-1 counted as 60): 439.3 J/(mol K)
Rotational constants (GHz): 2.125, 0.879, 0.769

20
C=C(C)CC(=O)C(=O)OC
C 0.2312 2.0975 0.6937
C 0.2632 1.6141 -0.5498
C 1.4480 1.7563 -1.4559
C -0.9020 0.8279 -1.1099
C -0.5585 -0.6360 -0.9995
O -0.1271 -1.3116 -1.8991
C -0.7756 -1.2384 0.3985
O -1.5888 -0.8017 1.1737
O 0.0085 -2.2851 0.6161
C -0.1768 -2.9027 1.8975
H 1.0755 2.6354 1.1020
H -0.6365 1.9639 1.3244
H 2.2747 2.2484 -0.9487
H 1.7846 0.7809 -1.8120
H 1.1835 2.3400 -2.3392
H -1.8046 1.0294 -0.5384
H -1.0562 1.0565 -2.1630
H 0.5461 -3.7080 1.9375
H 0.0007 -2.1803 2.6897
H -1.1899 -3.2865 1.9822

C=C(C)CC(=O)C(C)(C)C, C9H16O:

Vibrational wavenumbers, cm⁻¹: 30, 47, 89, 163, 190, 197, 229, 249, 259, 281, 333, 349, 370, 386, 421, 460, 474, 574, 654, 702, 791, 849, 870, 912, 942, 955, 960, 966, 990, 1022, 1044, 1059, 1074, 1110, 1211, 1240, 1266, 1291, 1310, 1338, 1400, 1406, 1420, 1431, 1451, 1474, 1484, 1487, 1487, 1491, 1499, 1507, 1513, 1524, 1699, 1752, 3032, 3035, 3038, 3041, 3048, 3105, 3110, 3110, 3114, 3118, 3120, 3127, 3133, 3134, 3142, 3231
Zero-point energy: 144.8 kcal/mol
Entropy at 298.15 K (vibrations below 60 cm^-1 counted as 60): 447.2 J/(mol K)
Rotational constants (GHz): 2.086, 0.893, 0.778

26
C=C(C)CC(=O)C(C)(C)C
C 2.8180 -0.5631 0.3160
C 2.0214 -0.1850 -0.6863
C 2.4093 0.8953 -1.6502
C 0.6888 -0.8612 -0.9128
C -0.4692 0.1225 -0.7878
O -0.6791 0.9149 -1.6814
C -1.3483 0.0739 0.4599
C -2.3021 1.2612 0.4563
C -2.1535 -1.2306 0.4136
C -0.4860 0.1024 1.7237
H 2.5334 -1.3519 0.9992
H 3.7811 -0.0959 0.4680
H 3.3952 1.2878 -1.4112
H 1.6874 1.7107 -1.6390
H 2.4219 0.5090 -2.6705
H 0.5802 -1.6956 -0.2234
H 0.6522 -1.2445 -1.9346
H -2.9460 1.2135 1.3352
H -2.9249 1.2607 -0.4356
H -1.7543 2.2021 0.4769
H -2.8043 -1.2836 1.2869
H -1.5094 -2.1095 0.4236
H -2.7783 -1.2703 -0.4787
H -1.1366 0.0962 2.5991
H 0.1742 -0.7606 1.7901
H 0.1286 1.0016 1.7627

C=C(C)CC(=O)CN, C6H11NO:

Vibrational wavenumbers, cm⁻¹: 44, 63, 91, 148, 189, 194, 249, 340, 412, 419, 456, 548, 636, 734, 801, 821, 915, 922, 934, 955, 993, 1028, 1074, 1108, 1158, 1176, 1225, 1302, 1315, 1377, 1399, 1419, 1452, 1463, 1478, 1488, 1504, 1680, 1702, 1773, 3026, 3035, 3054, 3079, 3101, 3115, 3133, 3142, 3232, 3506, 3581
Zero-point energy: 102.9 kcal/mol
Entropy at 298.15 K (vibrations below 60 cm^-1 counted as 60): 404.1 J/(mol K)
Rotational constants (GHz): 3.391, 1.248, 1.080

19
C=C(C)CC(=O)CN
C -0.0265 2.2597 -0.0907
C 0.4126 1.2218 0.6243
C 1.8502 1.0495 1.0091
C -0.5287 0.1276 1.0694
C -0.3074 -1.0952 0.1985
O 0.5588 -1.9067 0.4384
C -1.2174 -1.2274 -1.0097
N -0.8869 -2.2820 -1.9408
H 0.6510 3.0316 -0.4285
H -1.0723 2.3665 -0.3456
H 1.9542 1.0745 2.0951
H 2.2268 0.0812 0.6793
H 2.4675 1.8365 0.5822
H -0.3230 -0.1523 2.1026
H -1.5611 0.4656 0.9822
H -1.2404 -0.2653 -1.5251
H -2.2298 -1.3791 -0.6223
H -0.7204 -3.1379 -1.4263
H -0.0069 -2.0688 -2.3920